# Reaction enthalpies from bond strengths, calculated (gas phase, 298.15 K, bond dissociation enthalpies in kcal/mol, from a machine-learned potential, ±0.5 kcal/mol)

C#Cn1cnc(N)c1 + F → C#CF + Nc1c[nH]cn1: ΔH 20.3 kcal/mol
  broken: C-N in C#Cn1cnc(N)c1 95.7, F-H in F 136.3
  formed: C-F in C#CF 129.6, N-H in Nc1c[nH]cn1 82.1

C#Cn1cncn1 + CCl → C#Cn1ncnc1C + Cl: ΔH -14.4 kcal/mol
  broken: C-H in C#Cn1cncn1 119.6, C-Cl in CCl 83.6
  formed: C-C in C#Cn1ncnc1C 114.6, H-Cl in Cl 103.0